Bonds broken and formed, calculated (gas phase, 298.15 K, bond dissociation enthalpies in kcal/mol, machine-learned potential, ±0.5 kcal/mol):

CC(C)(C)CC(F)c1ccc(N)cc1 + methane (C) -> Cc1ccc(N)cc1 + CC(C)(C)CCF; broken C-C in CC(C)(C)CC(F)c1ccc(N)cc1 103.2, C-H in methane (C) 104.7; formed C-C in Cc1ccc(N)cc1 103.5, C-H in CC(C)(C)CCF 98.2; ΔH 207.9 - 201.7 = 6.2 kcal/mol

CC(C)C(C)F + bromine (BrBr) -> CC(C)Br + CC(F)Br; broken C-C in CC(C)C(C)F 89.3, Br-Br in bromine (BrBr) 46.0; formed C-Br in CC(C)Br 71.2, C-Br in CC(F)Br 70.2; ΔH 135.3 - 141.4 = -6.1 kcal/mol

CC(F)C(C)(C)C + hydrogen peroxide (OO) -> CC(F)C(C)(C)O + methanol (CO); broken C-C in CC(F)C(C)(C)C 87.5, O-O in hydrogen peroxide (OO) 50.1; formed C-O in CC(F)C(C)(C)O 97.3, C-O in methanol (CO) 91.8; ΔH 137.6 - 189.1 = -51.5 kcal/mol

CC(F)C(N)=O + chlorine (ClCl) -> NC(=O)C(F)CCl + hydrogen chloride (Cl); broken C-H in CC(F)C(N)=O 103.2, Cl-Cl in chlorine (ClCl) 57.8; formed C-Cl in NC(=O)C(F)CCl 83.8, H-Cl in hydrogen chloride (Cl) 103.0; ΔH 161.0 - 186.8 = -25.8 kcal/mol